Enthalpies of homolysis, calculated (gas phase, 298.15 K, ±2 kJ/mol)

**CON1CC(SC)CC1=O**

bond: radicals formed, enthalpy of homolysis (kJ/mol)
C-O: methyl radical ([CH3]) + CSC1CC(=O)N([O])C1, 241
N-O: methoxy radical (C[O]) + CSC1C[N]C(=O)C1, 248
C-S: CON1C[CH]CC1=O + C[S], 298
C-S: CON1CC([S])CC1=O + methyl radical ([CH3]), 311
C-H: [CH2]ON1CC(SC)CC1=O + hydrogen atom ([H]), 414
C-H: CON1[CH]C(SC)CC1=O + hydrogen atom ([H]), 388
C-H: CON1C[C](SC)CC1=O + hydrogen atom ([H]), 385
C-H: [CH2]SC1CC(=O)N(OC)C1 + hydrogen atom ([H]), 394
C-H: CON1CC(SC)[CH]C1=O + hydrogen atom ([H]), 393

**CC#COC(C)=O**

C-C: methyl radical ([CH3]) + [C]#COC(C)=O, 511
C-O: [C]#CC + CC([O])=O, 455
C-O: CC#C[O] + acetyl radical (C[C]=O), 250
C-C: CC#CO[C]=O + methyl radical ([CH3]), 401
C-H: [CH2]C#COC(C)=O + hydrogen atom ([H]), 382
C-H: [CH2]C(=O)OC#CC + hydrogen atom ([H]), 411